Bonds broken and formed, calculated (isolated molecules, 298.15 K, bond dissociation enthalpies in kJ/mol, from a machine-learned potential, ±2 kJ/mol):

COc1cscc1C + hydrogen sulfide, S -> methanethiol, CS + COc1ccsc1; broken C-C in COc1cscc1C 452.2, S-H in hydrogen sulfide, S 380.5; formed C-S in methanethiol, CS 311.1, C-H in COc1ccsc1 488.3; ΔH 832.7 - 799.4 = 33.3 kJ/mol

CC(=S)OCF + chloromethane, CCl -> methane, C + CC(=S)OC(F)Cl; broken H-C in CC(=S)OCF 420.9, C-Cl in chloromethane, CCl 349.7; formed H-C in methane, C 438.0, C-Cl in CC(=S)OC(F)Cl 353.3; ΔH 770.6 - 791.3 = -20.7 kJ/mol

CCC(=O)SC + hydrogen peroxide, OO -> CSC(=O)C(C)O + water, O; broken C-H in CCC(=O)SC 384.0, O-O in hydrogen peroxide, OO 209.5; formed C-O in CSC(=O)C(C)O 368.0, H-O in water, O 496.4; ΔH 593.5 - 864.4 = -270.9 kJ/mol

C=CCC(Cl)CCC + hydrogen bromide, Br -> C=CBr + CCCC(C)Cl; broken C-C in C=CCC(Cl)CCC 419.1, Br-H in hydrogen bromide, Br 364.7; formed C-Br in C=CBr 333.9, C-H in CCCC(C)Cl 425.2; ΔH 783.8 - 759.1 = 24.7 kJ/mol

COc1cc(S)on1 + chlorine, ClCl -> Sc1cc(OCCl)no1 + hydrogen chloride, Cl; broken C-H in COc1cc(S)on1 417.4, Cl-Cl in chlorine, ClCl 242.0; formed C-Cl in Sc1cc(OCCl)no1 345.4, H-Cl in hydrogen chloride, Cl 431.1; ΔH 659.4 - 776.5 = -117.1 kJ/mol